Bonds broken and formed, computed (gas phase, 298.15 K, bond dissociation enthalpies in kJ/mol, from a machine-learned potential, ±1.8 kJ/mol):

O=[N+]([O-])CSCS + [H][H] -> CS + O=[N+]([O-])CS; broken C-S in O=[N+]([O-])CSCS 293, H-H in [H][H] 435; formed C-H in CS 397, S-H in O=[N+]([O-])CS 369; ΔH 728 - 766 = -38 kJ/mol